Computed bonds broken and formed (gas phase, 298.15 K, bond dissociation enthalpies in kcal/mol, ±0.6 kcal/mol)

CC(=O)OCNS(=O)(=O)CC#N + N → CC(=O)OCN + N#CCS(N)(=O)=O; broken C-N in CC(=O)OCNS(=O)(=O)CC#N 96.5, N-H in N 107.2; formed C-N in CC(=O)OCN 90.4, N-H in N#CCS(N)(=O)=O 108.2; ΔH 203.7 - 198.6 = 5.1 kcal/mol

CC(=O)OCNS(=O)(=O)CC(C)(C)C + Cl → CC(C)(C)Cl + CC(=O)OCNS(C)(=O)=O; broken C-C in CC(=O)OCNS(=O)(=O)CC(C)(C)C 88.2, Cl-H in Cl 103.0; formed C-Cl in CC(C)(C)Cl 85.4, C-H in CC(=O)OCNS(C)(=O)=O 102.9; ΔH 191.2 - 188.3 = 2.9 kcal/mol

CC(=O)OCNS(=O)(=O)CC(F)(F)F + N → NCNS(=O)(=O)CC(F)(F)F + CC(=O)O; broken C-O in CC(=O)OCNS(=O)(=O)CC(F)(F)F 86.6, N-H in N 107.2; formed C-N in NCNS(=O)(=O)CC(F)(F)F 84.6, O-H in CC(=O)O 109.3; ΔH 193.8 - 193.9 = -0.1 kcal/mol